# Computed enthalpies of isomers (isolated molecules, 298.15 K)

## C18H26N4 (±0.3 kcal/mol)

| isomer | ΔH relative to the lowest isomer listed (kcal/mol) |
| --- | --- |
| C=CCC[C@@H]1C[C@@H](/N=N/[C@@H]2CCc3c(NC)c[nH]c32)[C@H]1C=C | 0.0 |
| C=CCC[C@@H]1C[C@@H](/N=N/[C@@H]2CCc3c(NC)c[nH]c32)[C@@H]1C=C | 0.1 |

## C13H16O4 (±0.3 kcal/mol)

| isomer | ΔH relative to the lowest isomer listed (kcal/mol) |
| --- | --- |
| C[C@@H](C[C@H]1CO1)OC(=O)COc1ccccc1 | 0.0 |
| C[C@@H](C[C@@H]1CO1)OC(=O)COc1ccccc1 | 1.1 |

## C6H11NO3S (±0.5 kcal/mol)

| isomer | ΔH relative to the lowest isomer listed (kcal/mol) |
| --- | --- |
| CSCNC(=O)COC(C)=O | 0.0 |
| CC#C[C@@](N)(O)CS(C)(=O)=O | 54.9 |
| CS(=O)(=O)[C@@H]1C[C@@H](C=O)CN1 | 31.0 |
| CS(=O)(=O)[C@@H](C=O)/C=C\CN | 44.7 |
| COC(=O)COC(=S)CCN | 23.2 |
| CC(=O)N/C=C(\O)C[S@@](C)=O | 23.9 |
| CO[C@@H]1CCN(C(=O)O)CS1 | 9.3 |
| CS[C@@H]1CCC[C@H]1O[N+](=O)[O-] | 100.7 |

## C6H8F3NO2 (±0.2 kcal/mol)

| isomer | ΔH relative to the lowest isomer listed (kcal/mol) |
| --- | --- |
| N#CC[C@@H](O)[C@H](O)CC(F)(F)F | 0.7 |
| N#CC[C@@H](O)[C@@H](O)CC(F)(F)F | 0.0 |

## C8H12O3 (±0.2 kcal/mol)

| isomer | ΔH relative to the lowest isomer listed (kcal/mol) |
| --- | --- |
| COC(=O)/C=C\[C@@H]1C[C@@H]1OC | 1.0 |
| COC(=O)/C=C/[C@@H]1C[C@H]1OC | 0.7 |
| COC(=O)/C=C\[C@@H]1C[C@H]1OC | 1.1 |
| COC(=O)/C=C/[C@@H]1C[C@@H]1OC | 0.0 |

## C4H11NO4S (±0.5 kcal/mol)

| isomer | ΔH relative to the lowest isomer listed (kcal/mol) |
| --- | --- |
| NCCCCOS(=O)(=O)O | 0.0 |
| CS(=O)(=O)OC[C@@H](O)CN | 11.0 |

## C8H14O3S2 (±0.2 kcal/mol)

| isomer | ΔH relative to the lowest isomer listed (kcal/mol) |
| --- | --- |
| CS[C@@H]1C[C@@H](S(C)(=O)=O)CCC1=O | 0.0 |
| CS[C@@H]1C[C@H](S(C)(=O)=O)CCC1=O | 2.8 |

## C16H26O3S (±0.3 kcal/mol)

| isomer | ΔH relative to the lowest isomer listed (kcal/mol) |
| --- | --- |
| O=C(O)[C@@]12CCC[C@@H]1C[C@H](COC1CCCCCC1)S2 | 0.9 |
| O=C(O)[C@@]12CCC[C@@H]1C[C@@H](COC1CCCCCC1)S2 | 0.0 |
| O=C(O)[C@@]12CCC[C@H]1C[C@@H](COC1CCCCCC1)S2 | 7.4 |
| O=C(O)[C@@]12CCC[C@H]1C[C@H](COC1CCCCCC1)S2 | 9.2 |